Electron affinities of radicals, calculated (gas phase, 298.15 K, from a machine-learned potential, ±2 kJ/mol):

| radical | anion | electron affinity (kJ/mol) |
| --- | --- | --- |
| [CH2]C(=O)CCC(=O)F | [CH2-]C(=O)CCC(=O)F | 214 |
| CC(=O)[CH]CC(=O)F | CC(=O)[CH-]CC(=O)F | 213 |
| CC(=O)C[CH]C(=O)F | CC(=O)C[CH-]C(=O)F | 214 |
| [CH2]C(=O)CCC(=O)N(C)C | [CH2-]C(=O)CCC(=O)N(C)C | 206 |
| CC(=O)[CH]CC(=O)N(C)C | CC(=O)[CH-]CC(=O)N(C)C | 212 |
| CC(=O)C[CH]C(=O)N(C)C | CC(=O)C[CH-]C(=O)N(C)C | 186 |
| [CH2]C(=O)CCC(=O)OC(C)=O | [CH2-]C(=O)CCC(=O)OC(C)=O | 241 |
| CC(=O)[CH]CC(=O)OC(C)=O | CC(=O)[CH-]CC(=O)OC(C)=O | 236 |
| CC(=O)C[CH]C(=O)OC(C)=O | CC(=O)C[CH-]C(=O)OC(C)=O | 239 |
| [CH2]C(=O)OC(=O)CCC(C)=O | [CH2-]C(=O)OC(=O)CCC(C)=O | 247 |
| [CH2]C(=O)CCC(=O)c1ccncc1 | [CH2-]C(=O)CCC(=O)c1ccncc1 | 229 |
| CC(=O)[CH]CC(=O)c1ccncc1 | CC(=O)[CH-]CC(=O)c1ccncc1 | 244 |
| CC(=O)C[CH]C(=O)c1ccncc1 | CC(=O)C[CH-]C(=O)c1ccncc1 | 259 |
| [CH2]C(=O)NC(=O)CCC(=O)C=O | [CH2-]C(=O)NC(=O)CCC(=O)C=O | 252 |
| CC(=O)[N]C(=O)CCC(=O)C=O | CC(=O)[N-]C(=O)CCC(=O)C=O | 378 |
| CC(=O)NC(=O)[CH]CC(=O)C=O | CC(=O)NC(=O)[CH-]CC(=O)C=O | 263 |
| CC(=O)NC(=O)C[CH]C(=O)C=O | CC(=O)NC(=O)C[CH-]C(=O)C=O | 315 |
| [CH2]C(=O)NC(=O)CCC(=O)OC(F)(F)F | [CH2-]C(=O)NC(=O)CCC(=O)OC(F)(F)F | 247 |
| CC(=O)[N]C(=O)CCC(=O)OC(F)(F)F | CC(=O)[N-]C(=O)CCC(=O)OC(F)(F)F | 373 |
| CC(=O)NC(=O)[CH]CC(=O)OC(F)(F)F | CC(=O)NC(=O)[CH-]CC(=O)OC(F)(F)F | 260 |
| CC(=O)NC(=O)C[CH]C(=O)OC(F)(F)F | CC(=O)NC(=O)C[CH-]C(=O)OC(F)(F)F | 282 |
| [CH2]C(=O)NC(=O)CCC(=O)c1ccc(Cl)cc1 | [CH2-]C(=O)NC(=O)CCC(=O)c1ccc(Cl)cc1 | 230 |
| CC(=O)[N]C(=O)CCC(=O)c1ccc(Cl)cc1 | CC(=O)[N-]C(=O)CCC(=O)c1ccc(Cl)cc1 | 362 |
| CC(=O)NC(=O)[CH]CC(=O)c1ccc(Cl)cc1 | CC(=O)NC(=O)[CH-]CC(=O)c1ccc(Cl)cc1 | 272 |
| CC(=O)NC(=O)C[CH]C(=O)c1ccc(Cl)cc1 | CC(=O)NC(=O)C[CH-]C(=O)c1ccc(Cl)cc1 | 291 |
| [CH2]C(=O)OC(=O)CCC(=O)C#N | [CH2-]C(=O)OC(=O)CCC(=O)C#N | 281 |
| CC(=O)OC(=O)[CH]CC(=O)C#N | CC(=O)OC(=O)[CH-]CC(=O)C#N | 290 |
| CC(=O)OC(=O)C[CH]C(=O)C#N | CC(=O)OC(=O)C[CH-]C(=O)C#N | 324 |
| [CH2]C(=O)OC(=O)CCC(=O)C(=O)O | [CH2-]C(=O)OC(=O)CCC(=O)C(=O)O | 280 |
| CC(=O)OC(=O)[CH]CC(=O)C(=O)O | CC(=O)OC(=O)[CH-]CC(=O)C(=O)O | 274 |
| CC(=O)OC(=O)C[CH]C(=O)C(=O)O | CC(=O)OC(=O)C[CH-]C(=O)C(=O)O | 335 |
| [CH2]C(=O)OC(=O)CCC(=O)C(F)F | [CH2-]C(=O)OC(=O)CCC(=O)C(F)F | 272 |
| CC(=O)OC(=O)[CH]CC(=O)C(F)F | CC(=O)OC(=O)[CH-]CC(=O)C(F)F | 265 |
| CC(=O)OC(=O)C[CH]C(=O)C(F)F | CC(=O)OC(=O)C[CH-]C(=O)C(F)F | 289 |
| CC(=O)OC(=O)CCC(=O)[C](F)F | CC(=O)OC(=O)CCC(=O)[C-](F)F | 235 |
| [CH2]C(=O)OC(=O)CCC=O | [CH2-]C(=O)OC(=O)CCC=O | 260 |
| CC(=O)OC(=O)[CH]CC=O | CC(=O)OC(=O)[CH-]CC=O | 252 |
| CC(=O)OC(=O)C[CH]C=O | CC(=O)OC(=O)C[CH-]C=O | 243 |
| CC(C)(C)C(=O)C[CH]C(=O)[SiH3] | CC(C)(C)C(=O)C[CH-]C(=O)[SiH3] | 248 |